# Conformers of O=C(O)[C@H]([SiH3])NCO (computed, gas phase, atoms numbered as in the SMILES, hydrogens last, machine-learned potential, ±0.1 kcal/mol)

conformer: shape | relative energy (kcal/mol)
1: O1-C2-O3-H9 0°; O1-C2-C4-Si5 102°; C2-C4-N6-C7 -79°; C4-N6-C7-O8 47°; N6-C7-O8-H17 55° | 0.00
2: O1-C2-O3-H9 -1°; O1-C2-C4-Si5 104°; C2-C4-N6-C7 -74°; C4-N6-C7-O8 -75°; N6-C7-O8-H17 -53° | 1.26
3: O1-C2-O3-H9 0°; O1-C2-C4-Si5 -81°; C2-C4-N6-C7 -74°; C4-N6-C7-O8 51°; N6-C7-O8-H17 61° | 2.35
4: O1-C2-O3-H9 -1°; O1-C2-C4-Si5 101°; C2-C4-N6-C7 -70°; C4-N6-C7-O8 -173°; N6-C7-O8-H17 51° | 2.53
5: O1-C2-O3-H9 -180°; O1-C2-C4-Si5 -72°; C2-C4-N6-C7 -90°; C4-N6-C7-O8 -63°; N6-C7-O8-H17 169°; hydrogen bond O3-H···N6 1.95 Å | 3.00